**Reaction enthalpies from bond strengths, computed (isolated molecules, 298.15 K, bond dissociation enthalpies in kcal/mol, ±0.4 kcal/mol)**

isopropenylacetylene, C#CC(=C)C + hydrogen sulfide, S -> C=C(C)S + acetylene, C#C
Broken: C-C in isopropenylacetylene, C#CC(=C)C 135.2, S-H in hydrogen sulfide, S 90.9
Formed: C-S in C=C(C)S 84.4, C-H in acetylene, C#C 133.2
ΔH = 226.1 - 217.6 = 8.5 kcal/mol